## Enthalpies of isomers, calculated (isolated molecules, 298.15 K)

### C13H24N2 (±0.03 eV)

isomer	ΔH relative to the lowest isomer listed (eV)
CN(C)[C@H]1C[C@@H]2C[C@H]3CCNC[C@H]3C[C@@H]21	1.060
C=C[C@H]1CC[C@H](N(C)C)[C@H]2CCCN[C@@H]21	0.731
C=CC[C@H](C)[C@@H]1C[C@H]2NC[C@@](C)(N)[C@H]2C1	0.459
CN(C1CCCC1)[C@H]1C[C@H]2CCC[C@H]2N1	0.452
C1CC[C@H]2CN[C@H]3CNCC[C@@H]3[C@H]2CC1	0.000

### C11H9FN10O (±0.014 eV)

isomer	ΔH relative to the lowest isomer listed (eV)
CNc1cc(F)c2nc(/C=C(/C=N\O)n3cnnn3)nnc2n1	0.181
CNc1cc(F)c2nc(/C=C(\C=N/O)n3cnnn3)nnc2n1	0.131
CNc1cc(F)c2nc(/C=C(/C=N/O)n3cnnn3)nnc2n1	0.024
CNc1cc(F)c2nc(/C=C(\C=N\O)n3cnnn3)nnc2n1	0.000

### C13H16FN (±0.011 eV)

isomer	ΔH relative to the lowest isomer listed (eV)
C=C[C@H](CF)N/C=C/Cc1ccccc1	0.039
C=C[C@H](CF)N/C=C\Cc1ccccc1	0.000

### C14H18O2 (±0.011 eV)

isomer	ΔH relative to the lowest isomer listed (eV)
CO[C@H]1CCC(=O)[C@@H](Cc2ccccc2)C1	0.054
CO[C@H]1CCC(=O)[C@H](Cc2ccccc2)C1	0.000